Bond dissociation enthalpies (computed, gas phase, 298.15 K, some bonds left out, machine-learned potential, ±0.5 kcal/mol)

**CC(C)(C)c1cccc(C(F)(F)F)n1**

bond  radicals formed                       bond dissociation enthalpy (kcal/mol)
C-C   [CH3] + C[C](C)c1cccc(C(F)(F)F)n1     75.4
C-C   C[C](C)C + FC(F)(F)c1ccc[c]n1         96.9
C-C   CC(C)(C)c1ccc[c]n1 + F[C](F)F         103.5
C-F   CC(C)(C)c1cccc([C](F)F)n1 + [F]       118.9
C-H   [CH2]C(C)(C)c1cccc(C(F)(F)F)n1 + [H]  101.7
C-H   CC(C)(C)c1[c]ccc(C(F)(F)F)n1 + [H]    112.3
C-H   CC(C)(C)c1c[c]cc(C(F)(F)F)n1 + [H]    111.7
C-H   CC(C)(C)c1cc[c]c(C(F)(F)F)n1 + [H]    114.7

**CSC=C=CCC1CC1**

bond  radicals formed          bond dissociation enthalpy (kcal/mol)
C-S   [CH3] + [S]C=C=CCC1CC1   68.3
C-S   C[S] + [CH]=C=CCC1CC1    64.8
C-C   [CH]=C=CSC + [CH2]C1CC1  73.1
C-C   [CH2]C=C=CSC + [CH]1CC1  85.7
C-H   [CH2]SC=C=CCC1CC1 + [H]  94.0
C-H   CS[C]=C=CCC1CC1 + [H]    89.0
C-H   CSC=C=[C]CC1CC1 + [H]    84.4
C-H   CSC=C=C[CH]C1CC1 + [H]   83.8
C-H   CSC=C=CC[C]1CC1 + [H]    106.9
C-H   CSC=C=CCC1[CH]C1 + [H]   108.8

**Cc1ccc(C(C=O)C[N+](=O)[O-])cc1**

bond  radicals formed                           bond dissociation enthalpy (kcal/mol)
C-C   [CH3] + O=CC(C[N+](=O)[O-])c1cc[c]cc1     104.0
C-C   Cc1cc[c]cc1 + O=C[CH]C[N+](=O)[O-]        96.4
C-C   Cc1ccc([CH]C[N+](=O)[O-])cc1 + [CH]=O     71.3
C-C   Cc1ccc([CH]C=O)cc1 + [CH2][N+](=O)[O-]    72.2
C-H   [CH2]c1ccc(C(C=O)C[N+](=O)[O-])cc1 + [H]  89.8
C-H   Cc1[c]cc(C(C=O)C[N+](=O)[O-])cc1 + [H]    112.9
C-H   Cc1c[c]c(C(C=O)C[N+](=O)[O-])cc1 + [H]    112.6
C-H   Cc1ccc([C](C=O)C[N+](=O)[O-])cc1 + [H]    82.9
C-H   Cc1ccc(C([C]=O)C[N+](=O)[O-])cc1 + [H]    91.2
C-H   Cc1ccc(C([CH][N+](=O)[O-])C=O)cc1 + [H]   98.1
C-N   [CH2]C(C=O)c1ccc(C)cc1 + O=[N+][O-]       62.0

**NC(=O)CS(=O)(=O)NC[N+](=O)[O-]**

bond  radicals formed                           bond dissociation enthalpy (kcal/mol)
C-N   [NH2] + O=[C]CS(=O)(=O)NC[N+](=O)[O-]     99.9
C-C   N[C]=O + [CH2]S(=O)(=O)NC[N+](=O)[O-]     87.9
C-S   [CH2]C(N)=O + O=[N+]([O-])CN[S](=O)=O     70.9
N-S   NC(=O)C[S](=O)=O + [NH]C[N+](=O)[O-]      73.6
C-N   [NH]S(=O)(=O)CC(N)=O + [CH2][N+](=O)[O-]  90.2
N-H   [NH]C(=O)CS(=O)(=O)NC[N+](=O)[O-] + [H]   112.6
C-H   NC(=O)[CH]S(=O)(=O)NC[N+](=O)[O-] + [H]   97.2
N-H   NC(=O)CS(=O)(=O)[N]C[N+](=O)[O-] + [H]    107.1
C-H   NC(=O)CS(=O)(=O)N[CH][N+](=O)[O-] + [H]   90.7
C-N   [CH2]NS(=O)(=O)CC(N)=O + O=[N+][O-]       55.5

**CC(=O)C1=CCCC1c1ccc(Cl)cc1**

bond  radicals formed                       bond dissociation enthalpy (kcal/mol)
C-C   [CH3] + O=[C]C1=CCCC1c1ccc(Cl)cc1     85.2
C-C   C[C]=O + Clc1ccc(C2[C]=CCC2)cc1       100.8
C-C   CC(=O)C1=CCC[CH]1 + Clc1cc[c]cc1      90.2
C-Cl  CC(=O)C1=CCCC1c1cc[c]cc1 + [Cl]       97.4
C-H   [CH2]C(=O)C1=CCCC1c1ccc(Cl)cc1 + [H]  96.6
C-H   CC(=O)C1=[C]CCC1c1ccc(Cl)cc1 + [H]    113.1
C-H   CC(=O)C1=C[CH]CC1c1ccc(Cl)cc1 + [H]   80.7
C-H   CC(=O)C1=CC[CH]C1c1ccc(Cl)cc1 + [H]   97.0
C-H   CC(=O)C1=CCC[C]1c1ccc(Cl)cc1 + [H]    81.7
C-H   CC(=O)C1=CCCC1c1[c]cc(Cl)cc1 + [H]    111.7
C-H   CC(=O)C1=CCCC1c1c[c]c(Cl)cc1 + [H]    114.2

**O=C1CC(Cl)C(=O)O1**

bond  radicals formed             bond dissociation enthalpy (kcal/mol)
C-Cl  O=C1[CH]CC(=O)O1 + [Cl]     72.7
C-H   O=C1[CH]C(Cl)C(=O)O1 + [H]  95.7
C-H   O=C1C[C](Cl)C(=O)O1 + [H]   88.7

**NC(O)C(=O)O**

bond  radicals formed       bond dissociation enthalpy (kcal/mol)
C-N   [NH2] + O=C(O)[CH]O   76.2
C-O   N[CH]C(=O)O + [OH]    80.4
C-C   N[CH]O + O=[C]O       88.3
C-O   NC(O)[C]=O + [OH]     111.7
N-H   [NH]C(O)C(=O)O + [H]  103.1
C-H   N[C](O)C(=O)O + [H]   78.5
O-H   NC([O])C(=O)O + [H]   110.2

**CC(=O)COC[N+](=O)[O-]**

bond  radicals formed                  bond dissociation enthalpy (kcal/mol)
C-C   [CH3] + O=[C]COC[N+](=O)[O-]     85.5
C-C   C[C]=O + [CH2]OC[N+](=O)[O-]     81.3
C-O   [CH2]C(C)=O + [O]C[N+](=O)[O-]   80.0
C-O   CC(=O)C[O] + [CH2][N+](=O)[O-]   85.6
C-H   [CH2]C(=O)COC[N+](=O)[O-] + [H]  96.5
C-H   CC(=O)[CH]OC[N+](=O)[O-] + [H]   87.5
C-H   CC(=O)CO[CH][N+](=O)[O-] + [H]   92.5
C-N   [CH2]OCC(C)=O + O=[N+][O-]       58.9